Calculated geometry (isolated molecules, Å, at the energy minimum)

15
C4H4ClN3O3
C -0.9053 -0.9812 1.1199
Cl -0.3773 2.7093 -0.6247
N 2.1360 -1.1154 -1.8315
N 1.2596 -0.8952 -0.8015
H 0.9517 -1.4337 1.1488
C 0.7810 0.3009 -1.0360
O -1.8529 1.1803 1.3926
O 1.3000 0.8466 -2.1238
C -0.1955 1.0256 -0.2668
N 2.2015 -0.1482 -2.6139
H -1.7446 -1.1450 1.7907
O 0.2701 -1.3015 1.8197
C -0.9587 0.4696 0.7036
H -1.8362 2.0983 1.0866
H -1.0294 -1.6104 0.2363
SMILES: OC/C(O)=C(/Cl)c1nnno1